Enthalpies of homolysis (computed, isolated molecules, 298.15 K, some bonds left out, from a machine-learned potential, ±1.9 kJ/mol):

FC(F)n1cnnn1

bond,radicals formed,enthalpy of homolysis (kJ/mol)
C-F,fluorine atom ([F]) + F[CH]n1cnnn1,495
C-N,F[CH]F + C1=NN=N[N]1,419
C-H,F[C](F)n1cnnn1 + hydrogen atom ([H]),446
C-H,FC(F)n1[c]nnn1 + hydrogen atom ([H]),511

FC(F)n1nccn1

bond,radicals formed,enthalpy of homolysis (kJ/mol)
C-F,fluorine atom ([F]) + F[CH]n1nccn1,493
C-H,F[C](F)n1nccn1 + hydrogen atom ([H]),447
C-H,FC(F)n1n[c]cn1 + hydrogen atom ([H]),502

FC(F)n1nnc(Cl)n1

bond,radicals formed,enthalpy of homolysis (kJ/mol)
C-F,fluorine atom ([F]) + F[CH]n1nnc(Cl)n1,491
C-N,F[CH]F + ClC1=N[N]N=N1,402
C-Cl,FC(F)n1n[c]nn1 + chlorine atom ([Cl]),424
C-H,F[C](F)n1nnc(Cl)n1 + hydrogen atom ([H]),448